# Calculated tautomeric equilibria (isolated molecules, 298.15 K, machine-learned potential, ±2 kJ/mol)

tautomer A: tautomer B, ΔH (A to B) (kJ/mol), ΔG (A to B) (kJ/mol), B at equilibrium (%)
C=C(O)N=c1ccc(SC)n[nH]1: CSc1ccc(NC(C)=O)nn1, -119.8, -123.1, >99
CSc1ccc(N=C(C)O)nn1: CSc1ccc(NC(C)=O)nn1, -20.4, -24.2, >99
CSc1ccc(=NC(C)=O)[nH]n1: CSc1ccc(NC(C)=O)nn1, -17.3, -19.9, >99
C=C(O)Nc1ccc(SC)nn1: CSc1ccc(NC(C)=O)nn1, -92.6, -96.0, >99
CSc1ccc(=S)[nH]n1: CSc1ccc(S)nn1, 18.0, 16.2, <1